**Enthalpies of isomers, computed (isolated molecules, 298.15 K, from a machine-learned potential, ±0.2 kcal/mol)**

**C10H10ClNO2**

isomer: relative enthalpy (kcal/mol)
NC(=O)C/C(O)=C/c1ccc(Cl)cc1: 0.0
NC(=O)C/C(O)=C\c1ccc(Cl)cc1: 2.4

**C8H18N4O**

N[C@@H](NO)[C@]12CCCC[C@@]1(N)CN2: 0.0
N[C@@H](NO)[C@@]12CCCC[C@]1(N)CN2: 0.1
N[C@@H](NO)[C@]12CCCC[C@]1(N)CN2: 17.5
N[C@@H](NO)[C@@]12CCCC[C@@]1(N)CN2: 18.0